Bond dissociation enthalpy by substituent (calculated, isolated molecules, 298.15 K, ±2 kJ/mol):

substituent      molecule                product                        bond dissociation enthalpy (kJ/mol)
tert-butyl       CSCC(C)(C)C(C)(C)C      [CH2]SC + C[C](C)C(C)(C)C      316.0
methylthio       CSCC(C)(C)SC            [CH2]SC + CS[C](C)C            310.5
cyano            CSCC(C)(C)C#N           [CH2]SC + C[C](C)C#N           295.7
carboxy          CSCC(C)(C)C(=O)O        [CH2]SC + C[C](C)C(=O)O        296.9
vinyl            C=CC(C)(C)CSC           C=C[C](C)C + [CH2]SC           269.9
methoxy          COC(C)(C)CSC            CO[C](C)C + [CH2]SC            322.2
ethynyl          C#CC(C)(C)CSC           C#C[C](C)C + [CH2]SC           284.6
acetamido        CSCC(C)(C)NC(C)=O       [CH2]SC + C[C](C)NC(C)=O       323.9
aminomethyl      CSCC(C)(C)CN            [CH2]SC + C[C](C)CN            335.6
isopropyl        CSCC(C)(C)C(C)C         [CH2]SC + C[C](C)C(C)C         324.9
carbamoyl        CSCC(C)(C)C(N)=O        [CH2]SC + C[C](C)C(N)=O        304.2
trifluoromethyl  CSCC(C)(C)C(F)(F)F      [CH2]SC + C[C](C)C(F)(F)F      333.0
nitro            CSCC(C)(C)[N+](=O)[O-]  [CH2]SC + C[C](C)[N+](=O)[O-]  317.0
acetoxy          CSCC(C)(C)OC(C)=O       [CH2]SC + C[C](C)OC(C)=O       336.5
hydroxy          CSCC(C)(C)O             [CH2]SC + C[C](C)O             331.1
bromo            CSCC(C)(C)Br            [CH2]SC + C[C](C)Br            334.7
chloro           CSCC(C)(C)Cl            [CH2]SC + C[C](C)Cl            330.8
amino            CSCC(C)(C)N             [CH2]SC + C[C](C)N             313.0
H                CSCC(C)C                [CH2]SC + C[CH]C               335.8
formyl           CSCC(C)(C)C=O           [CH2]SC + C[C](C)C=O           281.9

substituent      molecule                     product                               bond dissociation enthalpy (kJ/mol)
methoxy          COCC(=O)N(C)CC(N)=O          COCC(=O)N(C)[CH]C(N)=O + [H]          398.1
mercapto         CN(CC(N)=O)C(=O)CS           CN([CH]C(N)=O)C(=O)CS + [H]           393.5
bromo            CN(CC(N)=O)C(=O)CBr          CN([CH]C(N)=O)C(=O)CBr + [H]          383.1
ethynyl          C#CCC(=O)N(C)CC(N)=O         C#CCC(=O)N(C)[CH]C(N)=O + [H]         390.9
acetoxy          CC(=O)OCC(=O)N(C)CC(N)=O     CC(=O)OCC(=O)N(C)[CH]C(N)=O + [H]     389.1
amino            CN(CC(N)=O)C(=O)CN           CN([CH]C(N)=O)C(=O)CN + [H]           384.0
isopropyl        CC(C)CC(=O)N(C)CC(N)=O       CC(C)CC(=O)N(C)[CH]C(N)=O + [H]       387.6
fluoro           CN(CC(N)=O)C(=O)CF           CN([CH]C(N)=O)C(=O)CF + [H]           380.8
cyano            CN(CC(N)=O)C(=O)CC#N         CN([CH]C(N)=O)C(=O)CC#N + [H]         376.4
hydroxy          CN(CC(N)=O)C(=O)CO           CN([CH]C(N)=O)C(=O)CO + [H]           377.9
hydroxymethyl    CN(CC(N)=O)C(=O)CCO          CN([CH]C(N)=O)C(=O)CCO + [H]          389.1
methylthio       CSCC(=O)N(C)CC(N)=O          CSCC(=O)N(C)[CH]C(N)=O + [H]          391.1
trifluoromethyl  CN(CC(N)=O)C(=O)CC(F)(F)F    CN([CH]C(N)=O)C(=O)CC(F)(F)F + [H]    383.8
methylsulfonyl   CN(CC(N)=O)C(=O)CS(C)(=O)=O  CN([CH]C(N)=O)C(=O)CS(C)(=O)=O + [H]  390.3
acetyl           CC(=O)CC(=O)N(C)CC(N)=O      CC(=O)CC(=O)N(C)[CH]C(N)=O + [H]      398.0
chloro           CN(CC(N)=O)C(=O)CCl          CN([CH]C(N)=O)C(=O)CCl + [H]          392.5
carbamoyl        CN(CC(N)=O)C(=O)CC(N)=O      CN([CH]C(N)=O)C(=O)CC(N)=O + [H]      375.7
acetamido        CC(=O)NCC(=O)N(C)CC(N)=O     CC(=O)NCC(=O)N(C)[CH]C(N)=O + [H]     379.4
tert-butyl       CN(CC(N)=O)C(=O)CC(C)(C)C    CN([CH]C(N)=O)C(=O)CC(C)(C)C + [H]    391.5
dimethylamino    CN(C)CC(=O)N(C)CC(N)=O       CN(C)CC(=O)N(C)[CH]C(N)=O + [H]       378.4